**Computed conformers (isolated molecules, atoms numbered as in the SMILES, hydrogens last, ±0.4 kJ/mol)**

CC(=O)O[C@H]1CC[C@@H](C(C)=O)C1

conformer	shape	ΔE (kJ/mol)
1	C1-C2-O4-C5 171°; C2-O4-C5-C6 175°; C7-C8-C9-C10 -70°	0.00
2	C1-C2-O4-C5 -177°; C2-O4-C5-C6 75°; C7-C8-C9-C10 171°	4.29
3	C1-C2-O4-C5 180°; C2-O4-C5-C6 82°; C7-C8-C9-C10 -66°	5.56
4	C1-C2-O4-C5 -179°; C2-O4-C5-C6 168°; C7-C8-C9-C10 -170°	6.10
5	C1-C2-O4-C5 -180°; C2-O4-C5-C6 79°; C7-C8-C9-C10 -83°	6.72

CC(=O)O[C@H]1CC[C@H](CO)C1

conformer	shape	ΔE (kJ/mol)
1	C1-C2-O4-C5 180°; C2-O4-C5-C6 167°; C7-C8-C9-O10 -57°; C8-C9-O10-H23 -179°	0.00
2	C1-C2-O4-C5 -179°; C2-O4-C5-C6 82°; C7-C8-C9-O10 -57°; C8-C9-O10-H23 -180°	0.28
3	C1-C2-O4-C5 179°; C2-O4-C5-C6 167°; C7-C8-C9-O10 -61°; C8-C9-O10-H23 -71°	1.71
4	C1-C2-O4-C5 -180°; C2-O4-C5-C6 82°; C7-C8-C9-O10 -180°; C8-C9-O10-H23 -178°	2.20
5	C1-C2-O4-C5 180°; C2-O4-C5-C6 82°; C7-C8-C9-O10 -178°; C8-C9-O10-H23 -62°	2.80

CC(=O)O[C@H]1CC[C@@H](CO)C1

conformer	shape	ΔE (kJ/mol)
1	C1-C2-O4-C5 173°; C2-O4-C5-C6 170°; C7-C8-C9-O10 68°; C8-C9-O10-H23 -33°	0.00
2	C1-C2-O4-C5 -180°; C2-O4-C5-C6 168°; C7-C8-C9-O10 -60°; C8-C9-O10-H23 -180°	3.75
3	C1-C2-O4-C5 -180°; C2-O4-C5-C6 170°; C7-C8-C9-O10 -63°; C8-C9-O10-H23 -179°	4.26
4	C1-C2-O4-C5 -178°; C2-O4-C5-C6 81°; C7-C8-C9-O10 -58°; C8-C9-O10-H23 -62°	4.36
5	C1-C2-O4-C5 179°; C2-O4-C5-C6 82°; C7-C8-C9-O10 -61°; C8-C9-O10-H23 177°	5.06